**Conformers (calculated, gas phase, atoms numbered as in the SMILES, hydrogens last, from a machine-learned potential, ±0.4 kJ/mol)**

O[C@@H]1C[C@@H](Cl)CO1:

conformer: shape | relative energy (kJ/mol)
1: H8-O1-C2-C3 177° | 0.00
2: H8-O1-C2-C3 171° | 0.64

O[C@@H]1C[C@H](F)CO1:

1: H8-O1-C2-C3 49° | 0.00
2: H8-O1-C2-C3 174° | 2.68
3: H8-O1-C2-C3 53° | 16.38

O[C@@H]1C[C@@H](S)CO1:

1: H8-O1-C2-C3 170°; C3-C4-S5-H13 59° | 0.00
2: H8-O1-C2-C3 177°; C3-C4-S5-H13 63° | 0.81
3: H8-O1-C2-C3 170°; C3-C4-S5-H13 -176° | 1.23
4: H8-O1-C2-C3 171°; C3-C4-S5-H13 -75° | 1.66
5: H8-O1-C2-C3 175°; C3-C4-S5-H13 -178° | 3.59

O[C@@H]1C[C@H](S)CO1:

1: H8-O1-C2-C3 174°; C3-C4-S5-H13 -55° | 0.00
2: H8-O1-C2-C3 177°; C3-C4-S5-H13 -55° | 0.40
3: H8-O1-C2-C3 177°; C3-C4-S5-H13 173° | 1.56
4: H8-O1-C2-C3 177°; C3-C4-S5-H13 71° | 4.55
5: H8-O1-C2-C3 61°; C3-C4-S5-H13 -58° | 11.41

O[C@@H]1C[C@@H](c2ccccc2)CO1:

1: H13-O1-C2-C3 170°; C3-C4-C5-C6 59° | 0.00
2: H13-O1-C2-C3 174°; C3-C4-C5-C6 -118° | 0.71
3: H13-O1-C2-C3 174°; C3-C4-C5-C6 -113° | 1.15
4: H13-O1-C2-C3 169°; C3-C4-C5-C6 163° | 4.10

O[C@@H]1C[C@H](c2ccccc2)CO1:

1: H13-O1-C2-C3 174°; C3-C4-C5-C6 129° | 0.00
2: H13-O1-C2-C3 174°; C3-C4-C5-C6 127° | 0.10
3: H13-O1-C2-C3 63°; C3-C4-C5-C6 124° | 13.45